# Bond lengths and angles of CC(C)(C)CC=C=Cc1ccc(N)cc1, calculated (gas phase, atoms numbered as in the SMILES, hydrogens last)

bond: length (Å)
- C1-C2: 1.527
- C2-C3: 1.526
- C2-C4: 1.527
- C2-C5: 1.539
- C5-C6: 1.506
- C6=C7: 1.308
- C7=C8: 1.314
- C8-C9: 1.469
- C9:C10: 1.398
- C10:C11: 1.384
- C11:C12: 1.399
- C12-N13: 1.398
- C12:C14: 1.394
- C14:C15: 1.389
- C15:C9: 1.395
- C1-H16: 1.091
- C1-H17: 1.091
- C1-H18: 1.091
- C3-H19: 1.090
- C3-H20: 1.091
- C3-H21: 1.092
- C4-H22: 1.090
- C4-H23: 1.091
- C4-H24: 1.091
- C5-H25: 1.095
- C5-H26: 1.092
- C6-H27: 1.086
- C8-H28: 1.085
- C10-H29: 1.082
- C11-H30: 1.083
- N13-H31: 1.007
- N13-H32: 1.006
- C14-H33: 1.082
- C15-H34: 1.083

angle: value (degrees)
- C1-C2-C3: 109.4
- C1-C2-C4: 109.1
- C1-C2-C5: 107.8
- C3-C2-C4: 109.6
- C3-C2-C5: 110.3
- C4-C2-C5: 110.6
- C2-C5-C6: 114.9
- C5-C6-C7: 123.6
- C6-C7-C8: 178.8
- C7-C8-C9: 125.5
- C8-C9-C10: 122.3
- C8-C9-C15: 119.8
- C10-C9-C15: 117.8
- C9-C10-C11: 121.1